Enthalpies of homolysis (calculated, gas phase, 298.15 K, some bonds left out, ±0.6 kcal/mol)

**C=Cc1cc2c(F)oc(C#N)c2cn1**

bond: radicals formed; enthalpy of homolysis (kcal/mol)
C-C: C=Cc1cc2c(F)o[c]c2cn1 + [C]#N; 137.3
C-F: C=Cc1cc2[c]oc(C#N)c2cn1 + [F]; 129.6
C-C: [CH]=C + N#Cc1oc(F)c2c[c]ncc12; 116.3
C-H: C=Cc1[c]c2c(F)oc(C#N)c2cn1 + [H]; 114.8
C-H: [CH]=Cc1cc2c(F)oc(C#N)c2cn1 + [H]; 112.6
C-H: C=Cc1cc2c(F)oc(C#N)c2[c]n1 + [H]; 105.7
C-H: C=[C]c1cc2c(F)oc(C#N)c2cn1 + [H]; 104.0

**C=Cc1cc2c([nH]1)CC2**

C-C: [CH]=C + [c]1cc2c([nH]1)CC2; 124.3
C-H: [CH]=Cc1cc2c([nH]1)CC2 + [H]; 110.7
C-H: C=[C]c1cc2c([nH]1)CC2 + [H]; 102.9
C-H: C=Cc1cc2c([nH]1)C[CH]2 + [H]; 95.0
C-H: C=Cc1cc2c([nH]1)[CH]C2 + [H]; 87.8
N-H: C=CC1=CC2=C(CC2)[N]1 + [H]; 84.1

**C=Cc1cc[nH]c1**

C-C: [CH]=C + [c]1cc[nH]c1; 123.1
C-H: C=Cc1[c][nH]cc1 + [H]; 119.9
C-H: C=Cc1c[c][nH]c1 + [H]; 119.6
C-H: C=Cc1[c]c[nH]c1 + [H]; 119.3
C-H: [CH]=Cc1cc[nH]c1 + [H]; 111.5
N-H: C=CC1=C[N]C=C1 + [H]; 91.9

**C=Cc1ccc(C(C)=O)nc1F**

C-F: C=Cc1[c]nc(C(C)=O)cc1 + [F]; 124.9
C-C: [CH]=C + CC(=O)c1cc[c]c(F)n1; 118.5
C-H: C=Cc1c[c]c(C(C)=O)nc1F + [H]; 116.2
C-H: C=Cc1[c]cc(C(C)=O)nc1F + [H]; 112.4
C-H: [CH]=Cc1ccc(C(C)=O)nc1F + [H]; 111.1
C-H: C=[C]c1ccc(C(C)=O)nc1F + [H]; 102.1
C-H: [CH2]C(=O)c1ccc(C=C)c(F)n1 + [H]; 95.6
C-C: C=Cc1cc[c]nc1F + C[C]=O; 95.5
C-C: C=Cc1ccc([C]=O)nc1F + [CH3]; 89.1

**C=Cc1ccc(CCn2nnc(CC)n2)c(C(C)(C)C)c1**

C-C: [CH]=C + CCc1nnn(CCc2cc[c]cc2C(C)(C)C)n1; 116.2
C-C: C=Cc1ccc(CCn2n[c]nn2)c(C(C)(C)C)c1 + [CH2]C; 113.6
C-H: C=Cc1[c]cc(CCn2nnc(CC)n2)c(C(C)(C)C)c1 + [H]; 112.6
C-H: C=Cc1c[c]c(CCn2nnc(CC)n2)c(C(C)(C)C)c1 + [H]; 111.8
C-H: [CH]=Cc1ccc(CCn2nnc(CC)n2)c(C(C)(C)C)c1 + [H]; 111.1
C-H: C=Cc1[c]c(C(C)(C)C)c(CCn2nnc(CC)n2)cc1 + [H]; 109.9
C-H: C=[C]c1ccc(CCn2nnc(CC)n2)c(C(C)(C)C)c1 + [H]; 103.2
C-H: [CH2]Cc1nnn(CCc2ccc(C=C)cc2C(C)(C)C)n1 + [H]; 102.5
C-N: [CH2]Cc1ccc(C=C)cc1C(C)(C)C + CCC1=N[N]N=N1; 99.9
C-H: [CH2]C(C)(C)c1cc(C=C)ccc1CCn1nnc(CC)n1 + [H]; 99.9
C-C: C=Cc1cc[c]c(C(C)(C)C)c1 + [CH2]Cn1nnc(CC)n1; 98.4
C-H: C=Cc1ccc(C[CH]n2nnc(CC)n2)c(C(C)(C)C)c1 + [H]; 94.1
C-C: C=Cc1c[c]c(CCn2nnc(CC)n2)cc1 + C[C](C)C; 92.0
C-H: C=Cc1ccc(CCn2nnc([CH]C)n2)c(C(C)(C)C)c1 + [H]; 90.2
C-H: C=Cc1ccc([CH]Cn2nnc(CC)n2)c(C(C)(C)C)c1 + [H]; 88.2
C-C: [CH2]c1nnn(CCc2ccc(C=C)cc2C(C)(C)C)n1 + [CH3]; 81.6
C-C: C=Cc1ccc(CCn2nnc(CC)n2)c([C](C)C)c1 + [CH3]; 76.1
C-C: [CH2]c1ccc(C=C)cc1C(C)(C)C + [CH2]n1nnc(CC)n1; 71.5

**C=Cc1ccc(S(=O)(=O)Nc2cocc2OCC)c(N)c1**

C-H: C=Cc1ccc(S(=O)(=O)Nc2[c]occ2OCC)c(N)c1 + [H]; 121.1
C-H: C=Cc1ccc(S(=O)(=O)Nc2co[c]c2OCC)c(N)c1 + [H]; 120.5
C-C: [CH]=C + CCOc1cocc1NS(=O)(=O)c1cc[c]cc1N; 116.5
C-H: C=Cc1c[c]c(S(=O)(=O)Nc2cocc2OCC)c(N)c1 + [H]; 114.6
C-H: C=Cc1[c]cc(S(=O)(=O)Nc2cocc2OCC)c(N)c1 + [H]; 113.7
C-N: C=Cc1ccc(S([NH])(=O)=O)c(N)c1 + CCOc1[c]coc1; 113.1
C-H: C=Cc1[c]c(N)c(S(=O)(=O)Nc2cocc2OCC)cc1 + [H]; 112.8
C-H: [CH]=Cc1ccc(S(=O)(=O)Nc2cocc2OCC)c(N)c1 + [H]; 110.9
C-N: C=Cc1c[c]c(S(=O)(=O)Nc2cocc2OCC)cc1 + [NH2]; 109.6
C-O: C=Cc1ccc(S(=O)(=O)Nc2[c]coc2)c(N)c1 + CC[O]; 108.3
C-H: C=[C]c1ccc(S(=O)(=O)Nc2cocc2OCC)c(N)c1 + [H]; 103.4
C-H: [CH2]COc1cocc1NS(=O)(=O)c1ccc(C=C)cc1N + [H]; 102.7
C-H: C=Cc1ccc(S(=O)(=O)Nc2cocc2O[CH]C)c(N)c1 + [H]; 96.9
N-H: C=Cc1ccc(S(=O)(=O)Nc2cocc2OCC)c([NH])c1 + [H]; 95.9
C-C: [CH2]Oc1cocc1NS(=O)(=O)c1ccc(C=C)cc1N + [CH3]; 91.3
C-S: C=Cc1cc[c]c(N)c1 + CCOc1cocc1N[S](=O)=O; 90.8
N-H: C=Cc1ccc(S(=O)(=O)[N]c2cocc2OCC)c(N)c1 + [H]; 90.6
C-O: C=Cc1ccc(S(=O)(=O)Nc2cocc2[O])c(N)c1 + [CH2]C; 61.7
N-S: C=Cc1ccc([S](=O)=O)c(N)c1 + CCOc1cocc1[NH]; 61.6

**C=Cc1ccc(SC)c(C=C)c1C#CCC(Br)c1ccsn1**

C-C: C=Cc1[c]c(C=C)c(SC)cc1 + [C]#CCC(Br)c1ccsn1; 139.1
C-C: [C]#Cc1c(C=C)ccc(SC)c1C=C + [CH2]C(Br)c1ccsn1; 120.9
C-C: [CH]=C + C=Cc1c(C#CCC(Br)c2ccsn2)[c]ccc1SC; 117.5
C-H: C=Cc1ccc(SC)c(C=C)c1C#CCC(Br)c1c[c]sn1 + [H]; 117.3
C-H: C=Cc1ccc(SC)c(C=C)c1C#CCC(Br)c1[c]csn1 + [H]; 117.0
C-C: C=Cc1ccc(SC)[c]c1C#CCC(Br)c1ccsn1 + [CH]=C; 113.6
C-H: C=Cc1c[c]c(SC)c(C=C)c1C#CCC(Br)c1ccsn1 + [H]; 113.2
C-H: C=Cc1[c]cc(SC)c(C=C)c1C#CCC(Br)c1ccsn1 + [H]; 112.2
C-H: [CH]=Cc1c(SC)ccc(C=C)c1C#CCC(Br)c1ccsn1 + [H]; 111.0
C-H: [CH]=Cc1ccc(SC)c(C=C)c1C#CCC(Br)c1ccsn1 + [H]; 110.7
C-C: C=Cc1ccc(SC)c(C=C)c1C#CC[CH]Br + [c]1ccsn1; 103.9
C-H: C=[C]c1ccc(SC)c(C=C)c1C#CCC(Br)c1ccsn1 + [H]; 101.9
C-H: C=[C]c1c(SC)ccc(C=C)c1C#CCC(Br)c1ccsn1 + [H]; 99.9
C-H: [CH2]Sc1ccc(C=C)c(C#CCC(Br)c2ccsn2)c1C=C + [H]; 94.8
C-H: C=Cc1ccc(SC)c(C=C)c1C#CC[C](Br)c1ccsn1 + [H]; 89.5
C-H: C=Cc1ccc(SC)c(C=C)c1C#C[CH]C(Br)c1ccsn1 + [H]; 86.3
C-S: C=Cc1[c]ccc(C=C)c1C#CCC(Br)c1ccsn1 + C[S]; 83.7
C-C: [CH2]C#Cc1c(C=C)ccc(SC)c1C=C + Br[CH]c1ccsn1; 67.1
C-S: C=Cc1ccc([S])c(C=C)c1C#CCC(Br)c1ccsn1 + [CH3]; 66.3
C-Br: C=Cc1ccc(SC)c(C=C)c1C#CC[CH]c1ccsn1 + [Br]; 60.3

**C=Cc1ccc2[nH]c(OC(C)NN)c(OCC)c2c1**

C-C: [CH]=C + CCOc1c(OC(C)NN)[nH]c2cc[c]cc12; 116.1
C-H: C=Cc1c[c]c2[nH]c(OC(C)NN)c(OCC)c2c1 + [H]; 113.4
C-H: C=Cc1[c]c2c(OCC)c(OC(C)NN)[nH]c2cc1 + [H]; 113.1
C-H: C=Cc1[c]cc2[nH]c(OC(C)NN)c(OCC)c2c1 + [H]; 112.6
C-H: [CH]=Cc1ccc2[nH]c(OC(C)NN)c(OCC)c2c1 + [H]; 111.8
C-H: C=[C]c1ccc2[nH]c(OC(C)NN)c(OCC)c2c1 + [H]; 103.7
C-O: C=Cc1ccc2[nH]c(OC(C)NN)[c]c2c1 + CC[O]; 103.3
C-O: C=Cc1ccc2[nH][c]c(OCC)c2c1 + CC([O])NN; 103.1
C-H: [CH2]C(NN)Oc1[nH]c2ccc(C=C)cc2c1OCC + [H]; 102.8
C-H: [CH2]COc1c(OC(C)NN)[nH]c2ccc(C=C)cc12 + [H]; 102.7
C-H: C=Cc1ccc2[nH]c(O[C](C)NN)c(OCC)c2c1 + [H]; 96.6
C-H: C=Cc1ccc2[nH]c(OC(C)NN)c(O[CH]C)c2c1 + [H]; 96.3
C-C: C=Cc1ccc2[nH]c(O[CH]NN)c(OCC)c2c1 + [CH3]; 90.6
C-C: [CH2]Oc1c(OC(C)NN)[nH]c2ccc(C=C)cc12 + [CH3]; 90.4
N-H: C=Cc1ccc2[nH]c(OC(C)N[NH])c(OCC)c2c1 + [H]; 83.5
N-H: C=Cc1ccc2[nH]c(OC(C)[N]N)c(OCC)c2c1 + [H]; 82.6
N-H: C=Cc1ccc2c(c1)C(OCC)=C(OC(C)NN)[N]2 + [H]; 75.4
C-N: C=Cc1ccc2[nH]c(O[CH]C)c(OCC)c2c1 + [NH]N; 72.5
N-N: C=Cc1ccc2[nH]c(OC(C)[NH])c(OCC)c2c1 + [NH2]; 68.1
C-O: C=Cc1ccc2[nH]c(OC(C)NN)c([O])c2c1 + [CH2]C; 49.6
C-O: C=Cc1ccc2[nH]c([O])c(OCC)c2c1 + C[CH]NN; 44.5